**Reaction enthalpies from bond strengths, calculated (gas phase, 298.15 K, bond dissociation enthalpies in kJ/mol, ±1.8 kJ/mol)**

N=C(O)CC(N)=O + [H][H] → N=C(O)CC=O + N; broken C-N in N=C(O)CC(N)=O 417.6, H-H in [H][H] 435.4; formed C-H in N=C(O)CC=O 374.6, N-H in N 448.6; ΔH 853.0 - 823.2 = 29.8 kJ/mol